Electron affinities of radicals (computed, isolated molecules, 298.15 K, from a machine-learned potential, ±0.5 kcal/mol)

{"radical": "C#CC1CCC(C)[N]C1", "anion": "C#CC1CCC(C)[N-]C1", "electron_affinity_kcal_per_mol": 26.3}
{"radical": "COC(=O)C[C](N)C=O", "anion": "COC(=O)C[C-](N)C=O", "electron_affinity_kcal_per_mol": 28.6}
{"radical": "[NH]Cn1cccc1", "anion": "[NH-]Cn1cccc1", "electron_affinity_kcal_per_mol": 35.3}
{"radical": "N#C[C](O)C(O)CB(O)O", "anion": "N#C[C-](O)C(O)CB(O)O", "electron_affinity_kcal_per_mol": 38.2}
{"radical": "CC(C)(C)N1CC(Cc2ccccc2)[CH]C1=O", "anion": "CC(C)(C)N1CC(Cc2ccccc2)[CH-]C1=O", "electron_affinity_kcal_per_mol": 38.6}
{"radical": "COC(=O)CC([NH])C=O", "anion": "COC(=O)CC([NH-])C=O", "electron_affinity_kcal_per_mol": 39.2}
{"radical": "[O]c1cc(C2CC2)n[nH]1", "anion": "[O-]c1cc(C2CC2)n[nH]1", "electron_affinity_kcal_per_mol": 49.5}
{"radical": "COC(=O)[CH]C(N)C=O", "anion": "COC(=O)[CH-]C(N)C=O", "electron_affinity_kcal_per_mol": 51.7}
{"radical": "OC1=CC(C2CC2)=N[N]1", "anion": "Oc1cc(C2CC2)n[n-]1", "electron_affinity_kcal_per_mol": 60.5}
{"radical": "CSc1cn[nH]c1C(F)OC1(CC[O])COC(Cl)C1", "anion": "CSc1cn[nH]c1C(F)OC1(CC[O-])COC(Cl)C1", "electron_affinity_kcal_per_mol": 69.7}
{"radical": "[C]#CC1CCC(C)NC1", "anion": "[C-]#CC1CCC(C)NC1", "electron_affinity_kcal_per_mol": 70.9}
{"radical": "O=C(O)C(=O)[CH]CC(=O)C(=O)O", "anion": "O=C(O)C(=O)[CH-]CC(=O)C(=O)O", "electron_affinity_kcal_per_mol": 74.6}
{"radical": "O=C1C=CC(=O)C([S])=C1", "anion": "O=C1C=CC(=O)C([S-])=C1", "electron_affinity_kcal_per_mol": 75.6}
{"radical": "N#CC([O])C(O)CB(O)O", "anion": "N#CC([O-])C(O)CB(O)O", "electron_affinity_kcal_per_mol": 85.1}
{"radical": "C[Si](C)(C)c1ccc2c(c1Cl)N=N[N]2", "anion": "C[Si](C)(C)c1ccc2[n-]nnc2c1Cl", "electron_affinity_kcal_per_mol": 88.1}
{"radical": "N#CC(O)C([O])CB(O)O", "anion": "N#CC(O)C([O-])CB(O)O", "electron_affinity_kcal_per_mol": 91.1}
{"radical": "N#CC(O)C(O)CB([O])O", "anion": "N#CC(O)C(O)CB([O-])O", "electron_affinity_kcal_per_mol": 96.7}